**Calculated reaction thermochemistry (gas phase, 298.15 K, machine-learned potential, ±3 kJ/mol)**

reaction	heat of reaction (kJ/mol)
NCc1ccc(C2CC2)nc1 + C -> CN + Cc1ccc(C2CC2)nc1	17
N#Cc1ccc(C2C=CC(Cl)C=C2)cc1 + BrBr -> N#Cc1ccc(C2C=CC(Cl)C(Br)C2Br)cc1	-111